# Calculated enthalpies of homolysis (isolated molecules, 298.15 K, ±2 kJ/mol)

## N#Cc1cccc(F)n1

bond  radicals formed         enthalpy of homolysis (kJ/mol)
C-C   [C]#N + Fc1ccc[c]n1     528
C-F   N#Cc1ccc[c]n1 + [F]     527
C-H   N#Cc1[c]ccc(F)n1 + [H]  486
C-H   N#Cc1cc[c]c(F)n1 + [H]  484
C-H   N#Cc1c[c]cc(F)n1 + [H]  476

## CC(Cl)CCl

bond  radicals formed      enthalpy of homolysis (kJ/mol)
C-H   [CH2]C(Cl)CCl + [H]  427
C-H   CC(Cl)[CH]Cl + [H]   409
C-H   C[C](Cl)CCl + [H]    399
C-C   [CH3] + Cl[CH]CCl    372
C-C   C[CH]Cl + [CH2]Cl    362
C-Cl  [CH2]C(C)Cl + [Cl]   351
C-Cl  C[CH]CCl + [Cl]      348

## CC(CCN)CC1CC1

bond  radicals formed           enthalpy of homolysis (kJ/mol)
C-H   CC(CCN)CC1[CH]C1 + [H]    454
C-H   CC(CCN)C[C]1CC1 + [H]     441
C-H   [CH2]C(CCN)CC1CC1 + [H]   424
N-H   CC(CC[NH])CC1CC1 + [H]    415
C-H   CC([CH]CN)CC1CC1 + [H]    412
C-C   [CH2]C(C)CCN + [CH]1CC1   410
C-H   CC([CH]C1CC1)CCN + [H]    403
C-H   C[C](CCN)CC1CC1 + [H]     403
C-H   CC(C[CH]N)CC1CC1 + [H]    382
C-C   [CH3] + NCC[CH]CC1CC1     368
C-C   C[CH]CC1CC1 + [CH2]CN     365
C-N   [CH2]CC(C)CC1CC1 + [NH2]  354
C-C   C[CH]CCN + [CH2]C1CC1     351
C-C   [CH2]C(C)CC1CC1 + [CH2]N  341

## C=CN1CCNC1

bond  radicals formed      enthalpy of homolysis (kJ/mol)
C-H   [CH]=CN1CCNC1 + [H]  473
C-H   C=[C]N1CCNC1 + [H]   445
C-H   C=CN1C[CH]NC1 + [H]  394
C-N   [CH]=C + C1CNC[N]1   390
N-H   C=CN1CC[N]C1 + [H]   387
C-H   C=CN1[CH]CNC1 + [H]  378
C-H   C=CN1[CH]NCC1 + [H]  371

## CSC1CCN(S)C1

bond  radicals formed         enthalpy of homolysis (kJ/mol)
C-H   CSC1[CH]CN(S)C1 + [H]   406
C-H   [CH2]SC1CCN(S)C1 + [H]  392
C-H   CSC1C[CH]N(S)C1 + [H]   389
C-H   CS[C]1CCN(S)C1 + [H]    383
C-H   CSC1[CH]N(S)CC1 + [H]   377
C-S   [CH3] + [S]C1CCN(S)C1   311
C-S   C[S] + SN1C[CH]CC1      296
S-H   CSC1CCN([S])C1 + [H]    289
N-S   CSC1CC[N]C1 + [SH]      251

## CSc1cccnc1S

bond  radicals formed        enthalpy of homolysis (kJ/mol)
C-H   CSc1c[c]cnc1S + [H]    476
C-H   CSc1[c]ccnc1S + [H]    472
C-H   CSc1cc[c]nc1S + [H]    452
C-H   [CH2]Sc1cccnc1S + [H]  399
C-S   C[S] + Sc1[c]cccn1     365
S-H   CSc1cccnc1[S] + [H]    364
C-S   CSc1[c]nccc1 + [SH]    353
C-S   [CH3] + [S]c1cccnc1S   278